Computed positions (Å) and forces (eV/Å, ±0.009), distorted molecules. Atoms in the order of the SMILES, hydrogens last

**CC(=O)OC(=O)C[C@H]1CO1**

Energy above the relaxed shape: 0.60 eV

atom	x (Å)	y (Å)	z (Å)	Fx (eV/Å)	Fy (eV/Å)	Fz (eV/Å)
C1	-2.26	0.83	1.12	-2.20	-0.27	0.32
C2	-1.71	0.15	-0.06	0.57	-0.36	0.66
O3	-1.61	0.59	-1.16	-0.33	0.27	-0.97
O4	-1.19	-1.08	0.29	-0.37	0.33	-0.85
C5	-0.36	-1.70	-0.67	1.17	1.10	2.17
O6	-0.44	-2.86	-0.78	-0.45	-1.65	-0.84
C7	0.83	-0.87	-1.06	-0.65	2.16	-1.58
C8	1.60	-0.26	0.08	1.01	-3.07	0.93
C9	2.19	1.06	0.05	1.42	2.30	-1.64
O10	1.02	0.78	0.78	-1.05	1.30	0.66
H11	-2.84	1.75	0.82	0.89	-0.72	0.34
H12	-2.97	0.15	1.66	0.68	0.57	-0.52
H13	-1.43	0.99	1.78	0.36	0.53	0.43
H14	0.44	-0.02	-1.73	0.63	-0.99	0.88
H15	1.51	-1.44	-1.67	0.21	-0.58	-0.22
H16	2.12	-1.00	0.75	-0.63	0.56	-0.67
H17	3.08	1.43	0.67	-1.34	-0.98	-1.01
H18	2.06	1.59	-0.97	0.08	-0.51	1.91

**C=C/C=N/OC(=O)CCC=C**

Energy above the relaxed shape: 0.16 eV

atom	x (Å)	y (Å)	z (Å)	Fx (eV/Å)	Fy (eV/Å)	Fz (eV/Å)
C1	-2.05	2.12	4.09	0.00	0.02	0.03
C2	-1.42	1.40	3.16	0.02	-0.01	0.00
C3	-1.63	1.63	1.74	-0.02	0.02	0.00
N4	-1.00	0.91	0.90	0.00	0.00	-0.02
O5	-1.36	1.31	-0.41	0.00	0.00	0.02
C6	-0.73	0.61	-1.40	0.01	-0.01	-0.01
O7	-1.01	0.90	-2.53	-0.02	0.01	-0.01
C8	0.25	-0.47	-1.00	0.03	0.06	-0.07
C9	0.86	-1.14	-2.23	1.14	1.61	-1.25
C10	1.80	-2.23	-1.83	0.07	0.09	-0.07
C11	3.10	-2.24	-2.11	0.03	-0.04	0.01
H12	-1.89	1.95	5.14	-0.01	0.00	-0.02
H13	-2.74	2.91	3.81	0.00	0.00	0.00
H14	-0.72	0.62	3.43	-0.01	0.00	0.00
H15	-2.31	2.41	1.41	0.01	-0.02	0.01
H16	1.01	-0.02	-0.37	0.01	0.00	0.01
H17	-0.27	-1.19	-0.37	0.01	-0.01	-0.02
H18	1.43	-0.32	-2.89	-1.27	-1.80	1.45
H19	0.06	-1.54	-2.85	0.04	0.07	-0.06
H20	1.37	-3.06	-1.27	-0.02	0.01	0.00
H21	3.74	-3.06	-1.80	-0.02	0.01	0.00
H22	3.56	-1.44	-2.67	-0.01	0.01	0.00

**CC(=O)CCOO**

Energy above the relaxed shape: 1.48 eV

atom	x (Å)	y (Å)	z (Å)	Fx (eV/Å)	Fy (eV/Å)	Fz (eV/Å)
C1	-1.28	1.66	0.20	3.27	0.18	10.02
C2	-0.32	0.49	0.74	-0.97	1.40	0.71
O3	-0.53	-0.09	1.79	-0.16	0.35	-0.66
C4	0.89	0.20	-0.08	1.08	-0.42	2.88
C5	0.52	-0.84	-1.03	4.60	-1.98	-0.88
O6	-0.24	-1.87	-0.60	-1.80	-0.20	0.68
O7	0.44	-2.41	0.48	1.87	-2.71	-0.25
H8	-0.63	2.57	0.44	-1.04	-0.91	-0.84
H9	-2.11	1.65	0.95	0.44	0.17	-1.24
H10	-1.47	1.50	-0.71	-1.78	-0.76	-7.22
H11	1.23	1.09	-0.55	0.34	0.75	-0.79
H12	1.74	-0.18	0.58	-1.27	0.59	-0.72
H13	0.02	-0.49	-1.81	-2.49	1.82	-3.48
H14	1.48	-1.26	-1.50	-0.99	0.41	0.61
H15	0.17	-1.98	1.26	-1.07	1.32	1.17